**Dissociation curves (calculated, gas phase, molecules kept rigid in the shapes that they have in contact, zero with the same shapes far apart, ±0.4 kJ/mol)**

**Br and CC#N, Br···N**

distance (Å)  energy (kJ/mol)
3.09          -10.1
3.29          -18.8
3.49          -20.8
3.69          -19.7
3.89          -17.4
4.19          -13.7
4.49          -10.5
4.99          -6.8
5.49          -4.6
6.49          -2.3
7.49          -1.3
9.49          -0.6

**CC#CC#N and Oc1ccccc1, C···C**

distance (Å)  energy (kJ/mol)
2.99          -9.4
3.19          -18.1
3.39          -20.1
3.59          -19.0
3.79          -16.7
4.09          -13.1
4.39          -9.9
4.89          -6.2
5.39          -4.0
6.39          -2.0
7.39          -1.2
9.39          -0.5

**CC#CN and CN(C)C, H···N**

distance (Å)  energy (kJ/mol)
1.63          -12.1
1.83          -28.3
2.03          -31.9
2.23          -29.9
2.43          -25.9
2.73          -19.4
3.03          -14.0
3.53          -8.0
4.03          -4.7
5.03          -1.8
6.03          -0.8
8.03          -0.2

**SC/C=C/CCl and CC#N, Cl···C**

distance (Å)  energy (kJ/mol)
3.07          -13.0
3.27          -19.8
3.47          -21.4
3.67          -20.5
3.87          -18.4
4.17          -15.0
4.47          -11.9
4.97          -7.9
5.47          -5.3
6.47          -2.5
7.47          -1.3
9.47          -0.4

**COC and C#N, O···H**

distance (Å)  energy (kJ/mol)
1.57          -9.0
1.77          -22.4
1.97          -25.4
2.17          -24.0
2.37          -21.0
2.67          -16.3
2.97          -12.4
3.47          -8.1
3.97          -5.5
4.97          -2.8
5.97          -1.6
7.97          -0.7

**SCC1CCC1 and c1ccncc1, S···C**

distance (Å)  energy (kJ/mol)
3.21          -10.2
3.41          -17.5
3.61          -19.2
3.81          -18.2
4.01          -16.2
4.31          -12.7
4.61          -9.7
5.11          -6.1
5.61          -3.9
6.61          -1.7
7.61          -0.9
9.61          -0.3